# Electron affinities of radicals, calculated (isolated molecules, 298.15 K, ±2 kJ/mol)

| radical | anion | electron affinity (kJ/mol) |
| --- | --- | --- |
| N#CCCCCCC[NH] | N#CCCCCCC[NH-] | 118 |
| N#C[CH]CCCCCN | N#C[CH-]CCCCCN | 135 |
| FCCCCC[S] | FCCCCC[S-] | 210 |